# Geometry, calculated (isolated molecules, Å, at the energy minimum)

21
C7H11ClN2
C 0.581 -0.951 -0.712
C 2.361 -0.194 0.688
N -3.371 0.624 -0.430
H 0.642 1.323 1.718
H -0.629 1.452 -1.059
H 2.540 0.276 1.652
H -0.734 -1.875 -2.028
H -1.496 -1.513 0.904
C 0.126 0.855 0.882
C -0.623 -1.437 -1.048
H -0.846 0.530 1.256
H -2.409 -2.367 -0.330
C -0.153 1.893 -0.189
H 2.871 0.390 -0.082
C -1.819 -1.471 -0.137
N 0.924 -0.293 0.465
H -0.793 2.676 0.207
C -2.705 -0.312 -0.296
Cl 1.348 2.677 -0.766
H 2.787 -1.195 0.718
H 1.397 -1.088 -1.415
SMILES: CN(/C=C\CC#N)CCCl